**Geometry, computed (isolated molecules, Å, at the energy minimum)**

26
C8H15O2P
C 0.86 -1.53 -1.40
H 0.17 -3.94 1.02
H -0.34 3.02 -0.12
C -0.00 1.99 -0.21
C 0.36 -2.75 -0.70
H -0.44 1.23 2.59
H 1.79 2.69 -1.00
H -0.19 -3.43 -1.34
C -0.62 0.33 2.00
O 1.31 -0.61 -0.44
C 1.95 0.53 -0.98
H -2.25 2.67 1.46
H 2.95 0.60 -0.54
H -2.98 2.37 -0.13
P -1.22 0.75 0.32
H -3.39 1.33 1.23
O -0.11 -0.97 -2.24
C 1.22 1.81 -0.72
H 0.31 -0.23 1.90
H -1.36 -0.29 2.50
H 1.11 -2.36 1.23
H -0.83 -0.67 -1.66
H 2.08 0.41 -2.06
C -2.58 1.90 0.77
C 0.56 -3.04 0.59
H 1.69 -1.79 -2.07
SMILES: C=C[C@@H](O)OC/C=C\P(C)C

34
C16H16FN
H -0.41 -3.14 -2.79
C 1.62 0.48 2.27
H 0.94 -2.50 3.69
H 1.26 -0.33 5.38
C -1.18 -2.66 -2.17
C 1.55 -0.49 3.26
C 0.09 -1.31 -0.70
C -0.47 0.86 -1.87
H -3.61 1.92 -1.06
C 1.16 0.22 0.98
H -1.99 -3.37 -2.05
H 0.41 -0.87 -2.77
C 1.00 -1.73 2.93
C 2.06 -0.22 4.65
H 2.85 -0.92 4.92
C 0.60 -1.02 0.66
H 1.47 -0.01 -1.68
H 2.04 1.45 2.50
F -2.92 4.16 -2.14
N -0.64 -2.35 -0.86
C 0.53 -1.99 1.66
C -0.02 2.04 -2.47
H 0.10 -2.95 1.41
C -2.12 3.08 -2.06
H 1.21 1.00 0.24
C -1.77 0.83 -1.36
H 0.98 2.09 -2.87
C -2.61 1.94 -1.45
C -0.84 3.16 -2.57
H 2.46 0.79 4.73
H -0.50 4.07 -3.03
H -2.13 -0.07 -0.88
C 0.44 -0.34 -1.81
H -1.55 -1.79 -2.71
SMILES: C/N=C(\Cc1ccc(F)cc1)c1ccc(C)cc1